**Torsional energies, calculated (gas phase, the rest relaxed at each angle, atoms numbered as in the SMILES, hydrogens last, ±0.1 kcal/mol)**

**C=C(C)[C@@H]1C(=O)NC(=O)[C@@H]1c1ccco1**

C8-C10-C11-C12 angle (degrees)  relative energy (kcal/mol)
0                               1.2
15                              2.2
30                              3.6
45                              4.7
60                              4.3
75                              3.0
90                              1.6
105                             0.6
120                             0.1
135                             0.0
150                             0.6
165                             2.1
180                             4.0
195                             4.7
210                             4.6
225                             3.9
240                             3.0
255                             2.2
270                             1.5
285                             1.2
300                             1.2
315                             1.1
330                             0.7
345                             0.7

**COc1ccc([C@@H](C)C#N)cc1**

C5-C6-C7-C8 angle (degrees)  relative energy (kcal/mol)
0                            1.3
15                           1.4
30                           1.4
45                           1.2
60                           0.6
75                           0.3
90                           0.2
105                          0.3
120                          0.6
135                          1.0
150                          1.4
165                          1.5
180                          1.4
195                          1.4
210                          1.3
225                          0.8
240                          0.3
255                          0.0
270                          0.0
285                          0.2
300                          0.6
315                          1.1
330                          1.4
345                          1.4

**CC#C[C@@H](Cl)CO**

C3-C4-C6-O7 angle (degrees)  relative energy (kcal/mol)
0                            6.1
15                           5.0
30                           2.8
45                           0.8
60                           0.0
75                           0.7
90                           2.5
105                          4.6
120                          5.8
135                          5.6
150                          4.2
165                          2.9
180                          2.6
195                          3.5
210                          5.3
225                          7.0
240                          7.3
255                          5.9
270                          3.6
285                          1.6
300                          0.8
315                          1.5
330                          3.4
345                          5.4

**c1ccc(C[C@@H]2CN2)cc1**

C4-C5-C6-C7 angle (degrees)  relative energy (kcal/mol)
0                            1.6
15                           0.5
30                           0.0
45                           0.3
60                           1.4
75                           2.7
90                           3.5
105                          3.3
120                          2.3
135                          1.5
150                          1.3
165                          1.8
180                          2.9
195                          4.0
210                          4.3
225                          3.6
240                          2.3
255                          1.2
270                          0.9
285                          1.5
300                          2.6
315                          3.7
330                          3.9
345                          3.0